Computed reaction enthalpies from bond strengths (gas phase, 298.15 K, bond dissociation enthalpies in kJ/mol, ±2 kJ/mol)

CCOC(=O)CN + bromine, BrBr -> CCOC(=O)CBr + NBr
Broken: C-N in CCOC(=O)CN 345.0, Br-Br in bromine, BrBr 192.5
Formed: C-Br in CCOC(=O)CBr 263.8, N-Br in NBr 217.8
ΔH = 537.5 - 481.6 = 55.9 kJ/mol

CCOC(=O)CN(C)C + hydrogen, [H][H] -> methane, C + COC(=O)CN(C)C
Broken: C-C in CCOC(=O)CN(C)C 377.6, H-H in hydrogen, [H][H] 435.4
Formed: C-H in methane, C 438.0, C-H in COC(=O)CN(C)C 415.8
ΔH = 813.0 - 853.8 = -40.8 kJ/mol